Calculated positions (Å) and forces (eV/Å, ±0.009), a distorted molecule. Atoms in the order of the SMILES, hydrogens last

## CO/C(CP(C)C)=N/CCC#N

Energy above the relaxed shape: 0.424 eV

atom  x (Å)   y (Å)   z (Å)   Fx (eV/Å)  Fy (eV/Å)  Fz (eV/Å)
C1    0.686   -2.191  2.343   -1.492     -0.992     -0.085
O2    0.681   -0.797  2.041   0.668      -0.587     -1.258
C3    0.889   -0.541  0.684   -1.438     2.663      2.936
C4    0.741   0.998   0.532   1.659      -1.282     -0.288
P5    -0.859  1.482   -0.126  -1.206     -0.647     -0.885
C6    -0.733  3.268   0.028   1.284      0.683      0.135
C7    -1.938  1.090   1.309   0.456      -1.037     -0.340
N8    0.992   -1.455  -0.142  0.543      -0.603     -2.043
C9    1.151   -1.054  -1.560  -0.404     -1.887     0.607
C10   -0.016  -1.671  -2.342  -0.645     0.254      1.516
C11   0.102   -1.467  -3.753  -0.056     -0.198     0.973
N12   0.240   -1.246  -4.863  0.206      0.304      -1.871
H13   0.506   -2.275  3.436   0.264      0.078      -0.832
H14   1.602   -2.707  2.025   -0.133     0.414      0.226
H15   -0.167  -2.705  1.775   1.084      0.666      0.845
H16   1.525   1.306   -0.183  -0.347     0.222      0.327
H17   0.924   1.464   1.496   0.162      -0.035     0.118
H18   0.021   3.692   -0.661  -0.315     -0.380     0.167
H19   -0.415  3.553   1.034   -0.167     0.078      0.063
H20   -1.661  3.737   -0.212  -0.693     0.251      -0.062
H21   -1.986  -0.013  1.427   0.065      0.683      -0.019
H22   -1.543  1.526   2.205   0.188      0.187      0.609
H23   -2.937  1.445   1.148   -0.497     0.240      -0.199
H24   2.038   -1.540  -1.924  0.605      -0.027     -0.075
H25   1.221   -0.011  -1.731  -0.041     0.993      -0.114
H26   -0.100  -2.729  -2.079  0.108      0.121      -0.213
H27   -0.935  -1.184  -1.981  0.140      -0.160     -0.233